# Computed reaction enthalpies from bond strengths (gas phase, 298.15 K, bond dissociation enthalpies in kcal/mol, from a machine-learned potential, ±0.5 kcal/mol)

O=CC(Cl)CO + C → CCl + O=CCCO: ΔH 3.4 kcal/mol
  broken: Cl-C in O=CC(Cl)CO 75.0, C-H in C 104.7
  formed: Cl-C in CCl 83.6, C-H in O=CCCO 92.7

O=CC(Cl)Cc1ccc(Cl)cc1 + BrBr → Br + O=CC(Cl)(Br)Cc1ccc(Cl)cc1: ΔH -9.2 kcal/mol
  broken: H-C in O=CC(Cl)Cc1ccc(Cl)cc1 85.1, Br-Br in BrBr 46.0
  formed: H-Br in Br 87.2, C-Br in O=CC(Cl)(Br)Cc1ccc(Cl)cc1 53.1

O=CC([SiH3])CBr + BrBr → BrCBr + O=CC([SiH3])Br: ΔH 0.4 kcal/mol
  broken: C-C in O=CC([SiH3])CBr 80.3, Br-Br in BrBr 46.0
  formed: C-Br in BrCBr 65.5, C-Br in O=CC([SiH3])Br 60.4

O=CC([SiH3])Cc1ccco1 + S → Sc1ccco1 + CC([SiH3])C=O: ΔH 7.4 kcal/mol
  broken: C-C in O=CC([SiH3])Cc1ccco1 110.4, S-H in S 90.9
  formed: C-S in Sc1ccco1 94.8, C-H in CC([SiH3])C=O 99.1